Enthalpies of isomers of C13H25N2O2P, calculated (gas phase, 298.15 K, from a machine-learned potential, ±0.3 kcal/mol)

isomer,relative enthalpy (kcal/mol)
CC(=O)N[C@H]1C[C@H](P(C)C)CC[C@@H](C=O)C[C@H]1N,1.3
CC(=O)N[C@H]1C[C@H](P(C)C)CC[C@H](C=O)C[C@@H]1N,3.6
CC(=O)N[C@H]1C[C@@H](P(C)C)CC[C@H](C=O)C[C@H]1N,0.0
CC(=O)N[C@H]1C[C@H](P(C)C)CC[C@@H](C=O)C[C@@H]1N,2.7